# Electron affinities of radicals, calculated (isolated molecules, 298.15 K, ±0.4 kcal/mol)

radical,anion,electron affinity (kcal/mol)
CS(=O)[CH]C[SiH3],CS(=O)[CH-]C[SiH3],37.6
[CH2]S(=O)CC[SiH3],[CH2-]S(=O)CC[SiH3],43.0